Calculated conformers of CC[C@H](F)C(C)(C)[C@H]1CCCOC1 (gas phase, atoms numbered as in the SMILES, hydrogens last, from a machine-learned potential, ±0.1 kcal/mol):

conformer	shape	energy above the lowest (kcal/mol)
1	C1-C2-C3-F4 -61°; C2-C3-C5-C6 173°; C3-C5-C8-C9 58°; C5 on C8 equatorial	0.00
2	C1-C2-C3-F4 -63°; C2-C3-C5-C6 54°; C3-C5-C8-C9 58°; C5 on C8 equatorial	0.25
3	C1-C2-C3-F4 -60°; C2-C3-C5-C6 52°; C3-C5-C8-C9 -82°; C5 on C8 equatorial	0.37
4	C1-C2-C3-F4 -54°; C2-C3-C5-C6 75°; C3-C5-C8-C9 -172°; C5 on C8 equatorial	0.90
5	C1-C2-C3-F4 -142°; C2-C3-C5-C6 180°; C3-C5-C8-C9 174°; C5 on C8 equatorial	1.70